Computed enthalpies of isomers (isolated molecules, 298.15 K)

C6H10O2 (±0.008 eV)

isomer	ΔH relative to the lowest isomer listed (eV)
C/C=C\C(=O)COC	0.088
C/C=C/C(=O)COC	0.000

C12H15NO2Si (±0.03 eV)

isomer	ΔH relative to the lowest isomer listed (eV)
C[Si](C)(C)C1=C[C@H]1c1ccc([N+](=O)[O-])cc1	5.599
C[Si](C)(C)CC#Cc1ccc([N+](=O)[O-])cc1	4.919
C[Si](C)(C)C#CCc1ccc([N+](=O)[O-])cc1	4.797
C[Si](C)(C)c1cc(Oc2ccccc2)on1	2.749
C[C@H](Cc1ccc(C#N)cc1)OC(=O)C[SiH3]	1.845
C[Si](C)(C)c1c[nH]c2cccc(C(=O)O)c12	0.000